One bond to hydrogen stretched or pressed, calculated positions (Å) and forces (eV/Å, ±0.009). Atoms in the order of the SMILES, hydrogens last

molecule	bond	relaxed length (Å)	length (Å)	force on H, away from its neighbour (eV/Å)	energy above the relaxed shape (eV)
CP(C)(=O)Cc1ccc(N)cc1	C3–H17	1.089	0.958	6.445	0.370
C=C[C@@H](Br)O/C=C/[Si](C)(C)C	C10–H21	1.092	1.199	-2.622	0.159

## CP(C)(=O)Cc1ccc(N)cc1

Positions:
C1 -1.510 -1.188 2.021
P2 0.061 -1.978 1.631
C3 1.307 -0.870 2.311
O4 0.168 -3.369 2.117
C5 0.234 -1.860 -0.177
C6 0.134 -0.481 -0.761
C7 1.262 0.328 -0.902
C8 1.170 1.617 -1.411
C9 -0.065 2.139 -1.799
N10 -0.172 3.454 -2.256
C11 -1.199 1.335 -1.667
C12 -1.094 0.048 -1.158
H13 -1.631 -1.189 3.103
H14 -2.318 -1.772 1.583
H15 -1.554 -0.166 1.648
H16 1.208 -0.871 3.396
H17 1.208 0.023 1.979
H18 2.295 -1.248 2.054
H19 -0.534 -2.521 -0.585
H20 1.199 -2.319 -0.405
H21 2.232 -0.056 -0.616
H22 2.062 2.222 -1.510
H23 -0.968 3.622 -2.848
H24 0.671 3.820 -2.666
H25 -2.165 1.720 -1.966
H26 -1.987 -0.559 -1.074

Forces:
C1 0.019 0.035 0.019
P2 0.041 -0.137 0.065
C3 0.657 -5.724 2.118
O4 -0.023 0.021 -0.024
C5 0.010 -0.021 0.003
C6 -0.006 0.020 0.003
C7 -0.010 0.022 0.003
C8 -0.006 -0.031 0.013
C9 0.007 0.023 -0.021
N10 -0.013 -0.003 -0.003
C11 0.017 -0.010 0.015
C12 0.004 -0.001 -0.001
H13 0.001 -0.004 -0.010
H14 -0.014 -0.008 -0.011
H15 0.000 -0.008 -0.001
H16 0.012 -0.099 0.014
H17 -0.671 6.007 -2.236
H18 -0.023 -0.087 0.046
H19 0.006 0.006 0.004
H20 -0.012 0.003 0.002
H21 0.009 -0.007 -0.001
H22 0.003 0.006 -0.001
H23 0.015 -0.003 0.010
H24 -0.007 -0.008 0.004
H25 -0.013 0.004 -0.008
H26 0.001 0.000 -0.001

## C=C[C@@H](Br)O/C=C/[Si](C)(C)C

Positions:
C1 4.295 -1.756 0.893
C2 4.064 -1.466 -0.385
C3 2.747 -1.017 -0.902
Br4 2.158 -2.343 -2.285
O5 1.819 -0.920 0.107
C6 0.644 -0.290 -0.225
C7 -0.308 -0.070 0.679
Si8 -1.915 0.761 0.257
C9 -3.325 -0.382 0.694
C10 -2.075 2.340 1.242
C11 -1.944 1.145 -1.571
H12 3.515 -1.684 1.634
H13 5.276 -2.075 1.212
H14 4.842 -1.548 -1.132
H15 2.814 -0.101 -1.487
H16 0.565 -0.008 -1.270
H17 -0.107 -0.419 1.688
H18 -3.306 -0.638 1.755
H19 -4.287 0.085 0.482
H20 -3.268 -1.312 0.127
H21 -3.121 2.882 1.017
H22 -2.028 2.141 2.314
H23 -1.273 3.038 0.998
H24 -1.849 0.239 -2.172
H25 -2.889 1.621 -1.840
H26 -1.141 1.826 -1.853

Forces:
C1 0.031 -0.009 0.023
C2 0.017 0.001 -0.038
C3 0.003 -0.032 -0.001
Br4 -0.001 0.005 0.004
O5 -0.015 0.010 0.008
C6 0.019 0.011 -0.031
C7 -0.022 0.011 0.020
Si8 -0.075 0.005 -0.065
C9 0.024 -0.027 0.020
C10 -2.060 1.039 -0.421
C11 -0.041 -0.012 0.014
H12 -0.014 0.004 0.010
H13 -0.015 0.006 -0.012
H14 -0.014 0.003 0.012
H15 0.000 0.011 -0.006
H16 0.001 -0.002 0.020
H17 0.002 -0.003 0.012
H18 -0.003 0.003 -0.016
H19 -0.016 0.014 -0.003
H20 0.004 0.009 0.003
H21 2.291 -1.175 0.495
H22 -0.084 0.051 -0.027
H23 -0.076 0.063 -0.020
H24 0.003 -0.004 -0.002
H25 0.017 -0.007 0.011
H26 0.028 0.025 -0.012